Electron affinities of radicals, calculated (gas phase, 298.15 K, machine-learned potential, ±2 kJ/mol)

{"radical": "[N-]=[N+]=NC(=O)c1ccc(C[NH])o1", "anion": "[N-]=[N+]=NC(=O)c1ccc(C[NH-])o1", "electron_affinity_kj_per_mol": 149}